Conformers, computed (gas phase, atoms numbered as in the SMILES, hydrogens last, from a machine-learned potential, ±0.4 kJ/mol)

CN(C)[SiH2]OCCO

| conformer | shape | relative energy (kJ/mol) |
| --- | --- | --- |
| 1 | C1-N2-Si4-O5 67°; N2-Si4-O5-C6 77°; Si4-O5-C6-C7 -83°; O5-C6-C7-O8 72°; C6-C7-O8-H21 -59° | 0.0 |
| 2 | C1-N2-Si4-O5 70°; N2-Si4-O5-C6 57°; Si4-O5-C6-C7 -175°; O5-C6-C7-O8 58°; C6-C7-O8-H21 -52° | 3.6 |
| 3 | C1-N2-Si4-O5 -70°; N2-Si4-O5-C6 -59°; Si4-O5-C6-C7 -177°; O5-C6-C7-O8 59°; C6-C7-O8-H21 -51° | 4.0 |
| 4 | C1-N2-Si4-O5 90°; N2-Si4-O5-C6 -62°; Si4-O5-C6-C7 99°; O5-C6-C7-O8 57°; C6-C7-O8-H21 -45°; hydrogen bond O8-H···O5 2.30 Å | 4.4 |
| 5 | C1-N2-Si4-O5 -81°; N2-Si4-O5-C6 178°; Si4-O5-C6-C7 -179°; O5-C6-C7-O8 58°; C6-C7-O8-H21 -50° | 7.3 |

CN(C)[SiH2]OCOC(F)(F)F

| conformer | shape | relative energy (kJ/mol) |
| --- | --- | --- |
| 1 | C1-N2-Si4-O5 -78°; N2-Si4-O5-C6 -80°; Si4-O5-C6-O7 61°; O5-C6-O7-C8 77°; C6-O7-C8-F9 174° | 0.0 |
| 2 | C1-N2-Si4-O5 -73°; N2-Si4-O5-C6 152°; Si4-O5-C6-O7 63°; O5-C6-O7-C8 85°; C6-O7-C8-F9 -59° | 7.8 |
| 3 | C1-N2-Si4-O5 73°; N2-Si4-O5-C6 -154°; Si4-O5-C6-O7 -65°; O5-C6-O7-C8 -77°; C6-O7-C8-F9 68° | 7.8 |
| 4 | C1-N2-Si4-O5 80°; N2-Si4-O5-C6 102°; Si4-O5-C6-O7 84°; O5-C6-O7-C8 86°; C6-O7-C8-F9 -179° | 10.5 |

CN(C)[SiH2]OC[Si](C)(C)C

| conformer | shape | relative energy (kJ/mol) |
| --- | --- | --- |
| 1 | C1-N2-Si4-O5 98°; N2-Si4-O5-C6 -59°; Si4-O5-C6-Si7 147°; O5-C6-Si7-C8 177° | 0.0 |
| 2 | C1-N2-Si4-O5 95°; N2-Si4-O5-C6 -57°; Si4-O5-C6-Si7 177°; O5-C6-Si7-C8 62° | 0.2 |
| 3 | C1-N2-Si4-O5 -74°; N2-Si4-O5-C6 -62°; Si4-O5-C6-Si7 -174°; O5-C6-Si7-C8 -60° | 0.3 |
| 4 | C1-N2-Si4-O5 78°; N2-Si4-O5-C6 -180°; Si4-O5-C6-Si7 -180°; O5-C6-Si7-C8 -60° | 3.3 |
| 5 | C1-N2-Si4-O5 70°; N2-Si4-O5-C6 -170°; Si4-O5-C6-Si7 132°; O5-C6-Si7-C8 60° | 5.0 |

COC(=O)CO[SiH2]CN

| conformer | shape | relative energy (kJ/mol) |
| --- | --- | --- |
| 1 | C1-O2-C3-O4 1°; O2-C3-C5-O6 -171°; C3-C5-O6-Si7 -108°; C5-O6-Si7-C8 100°; O6-Si7-C8-N9 -57°; hydrogen bond N9-H···O4 2.14 Å | 0.0 |
| 2 | C1-O2-C3-O4 -1°; O2-C3-C5-O6 170°; C3-C5-O6-Si7 59°; C5-O6-Si7-C8 -111°; O6-Si7-C8-N9 171° | 3.6 |
| 3 | C1-O2-C3-O4 0°; O2-C3-C5-O6 -172°; C3-C5-O6-Si7 -91°; C5-O6-Si7-C8 77°; O6-Si7-C8-N9 56°; hydrogen bond N9-H···O4 2.27 Å | 3.9 |
| 4 | C1-O2-C3-O4 1°; O2-C3-C5-O6 -169°; C3-C5-O6-Si7 -45°; C5-O6-Si7-C8 -148°; O6-Si7-C8-N9 -55° | 4.5 |
| 5 | C1-O2-C3-O4 1°; O2-C3-C5-O6 20°; C3-C5-O6-Si7 -123°; C5-O6-Si7-C8 92°; O6-Si7-C8-N9 -52° | 8.1 |